# Calculated geometry (gas phase, Å, at the energy minimum)

## CC/C(CC(=O)O)=N/C, C6H11NO2

Rotational constants (GHz): 2.368, 1.063, 0.871

20
C6H11NO2
H -2.062 0.401 1.114
C -0.383 0.701 -1.066
N 1.038 0.287 0.905
H -0.123 -0.650 -3.934
H 0.214 1.571 -1.336
H -1.672 -1.161 0.444
C 2.164 0.814 0.148
C -1.274 -0.357 1.072
O 0.188 -1.513 -1.854
H 2.033 1.874 -0.081
H 3.066 0.710 0.744
H -0.185 -1.643 2.415
O -0.291 0.093 -3.342
C -0.954 -0.876 2.461
H -0.577 -0.077 3.095
H 2.312 0.274 -0.789
C -0.121 -0.376 -2.088
C -0.099 0.231 0.343
H -1.429 0.994 -1.171
H -1.846 -1.298 2.921

## CC/C(CCl)=N\C, C5H10ClN

Rotational constants (GHz): 3.218, 1.379, 1.088

17
C5H10ClN
H 1.080 -1.172 1.610
C 0.705 1.765 -1.044
C -0.392 -0.278 -0.589
Cl -0.272 -2.981 -0.255
H -2.022 -1.618 -0.995
H 1.793 1.708 -1.053
H 0.516 0.059 2.743
H 0.383 2.115 -0.062
C -0.944 -1.567 -1.130
N 0.178 0.474 -1.444
H -0.683 -1.670 -2.176
H -0.993 1.002 1.010
C 0.698 -0.157 1.691
H 1.469 0.523 1.334
C -0.591 -0.005 0.884
H -1.340 -0.697 1.268
H 0.415 2.498 -1.793

## CC/C(CN)=N/C, C5H12N2

Rotational constants (GHz): 3.143, 2.035, 1.385

19
C5H12N2
C -0.649 1.221 -0.665
H -2.005 -0.589 0.970
N 0.681 -0.873 -0.511
H -0.075 3.180 -0.475
H 1.166 2.131 -0.417
H -0.983 -1.912 2.810
H -1.671 1.432 -0.351
H -0.486 -2.581 1.248
H -0.652 1.162 -1.757
C -0.944 -0.472 1.211
C -0.227 -0.104 -0.060
H 0.633 -1.594 2.165
H 1.174 0.435 -2.162
N 0.210 2.277 -0.123
H 2.478 -0.551 -1.482
C 1.414 -0.533 -1.716
C -0.416 -1.715 1.902
H -0.888 0.397 1.872
H 1.240 -1.310 -2.459

## CC/C(CN)=N\C, C5H12N2

Rotational constants (GHz): 3.192, 1.995, 1.378

19
C5H12N2
N 0.590 -0.743 -0.938
H -0.885 1.933 -1.302
C 0.322 0.852 0.961
C 1.701 -1.404 -0.281
H 1.401 -2.423 -0.037
H -1.375 -0.040 1.978
H -1.878 -0.670 -2.163
H 2.060 -0.922 0.631
N -1.582 0.280 -2.353
H -0.096 0.505 3.062
C -0.295 0.038 2.098
H -0.770 0.170 -2.949
H -2.004 0.933 -0.423
C 0.008 0.244 -0.387
H 1.399 0.936 1.103
C -1.155 0.890 -1.113
H 0.111 -0.972 2.118
H -0.078 1.867 0.983
H 2.527 -1.475 -0.987

## CC/C(COC(F)(F)F)=N\C, C6H10F3NO

Rotational constants (GHz): 2.121, 0.549, 0.492

21
C6H10F3NO
H -1.550 -1.222 -1.600
N 1.420 -0.968 -0.813
H 0.939 -2.445 -2.177
H -0.228 0.886 -2.031
O -0.326 0.321 1.800
H 0.573 -0.825 -2.791
H 1.624 -0.364 1.539
C -0.519 0.598 -1.020
F -1.490 0.806 3.548
F -0.010 2.231 2.899
C -0.298 0.925 2.991
H -2.075 -0.556 -0.056
H -2.580 0.210 -1.564
C 1.271 -1.407 -2.187
F 0.610 0.395 3.817
C -1.757 -0.298 -1.063
C 0.925 0.330 1.083
C 0.640 -0.085 -0.334
H 2.251 -1.389 -2.660
H 1.333 1.343 1.100
H -0.752 1.515 -0.481

## CC/C(COC)=N\C, C6H13NO

Rotational constants (GHz): 2.611, 1.430, 1.100

21
C6H13NO
H 1.985 0.601 0.861
N -0.904 -0.256 1.311
H 0.511 -0.043 -1.624
O 1.142 1.981 -0.322
H -0.874 2.131 -0.816
H -2.346 -1.571 2.022
H -1.420 -2.231 0.667
C -0.014 -0.033 0.426
H 2.155 -1.510 -0.452
C -0.029 2.749 -0.500
H 0.703 1.540 1.660
H -0.794 -1.153 -1.225
H 0.184 3.483 -1.272
H 0.867 -2.627 -0.013
C 1.182 -1.895 -0.755
C -1.868 -1.324 1.078
C 0.162 -0.761 -0.882
H -2.644 -0.984 0.390
C 0.999 1.048 0.730
H 1.308 -2.407 -1.708
H -0.305 3.261 0.426